A relaxed molecule, computed positions (Å). Atoms in the order of the SMILES, hydrogens last

C[C@@H](N=[N+]=[N-])[C@H]1CO1:

| atom | x (Å) | y (Å) | z (Å) |
| --- | --- | --- | --- |
| C1 | -0.798 | 0.082 | -1.586 |
| C2 | 0.262 | 0.498 | -0.578 |
| N3 | -0.241 | 1.486 | 0.393 |
| N4 | -1.347 | 1.221 | 0.879 |
| N5 | -2.357 | 1.114 | 1.382 |
| C6 | 0.842 | -0.712 | 0.115 |
| C7 | 1.260 | -0.703 | 1.512 |
| O8 | 0.014 | -1.298 | 1.116 |
| H9 | -1.602 | -0.461 | -1.089 |
| H10 | -0.364 | -0.573 | -2.340 |
| H11 | -1.217 | 0.954 | -2.082 |
| H12 | 1.074 | 1.016 | -1.089 |
| H13 | 1.304 | -1.430 | -0.557 |
| H14 | 1.161 | 0.211 | 2.081 |
| H15 | 2.010 | -1.408 | 1.843 |

Bonds of each atom but hydrogen, with their lengths:
C1: C2 1.521, H9 1.090, H10 1.089, H11 1.087
C2: C1 1.521, N3 1.474, C6 1.510, H12 1.090
N3: C2 1.474, N4 1.237
N4: N3 1.237, N5 1.133
N5: N4 1.133
C6: C2 1.510, C7 1.458, O8 1.425, H13 1.087
C7: C6 1.458, O8 1.436, H14 1.081, H15 1.081
O8: C6 1.425, C7 1.436

Angles: C1–C2–N3 112°, C1–C2–C6 111°, N3–C2–C6 111°, C2–N3–N4 115°, N3–N4–N5 173°, C2–C6–C7 123°, C2–C6–O8 115°, C7–C6–O8 60°, C6–C7–O8 59°, C6–O8–C7 61°

C2 [C@@H]: H12, N3, C6 clockwise seen from C1